Conformers (calculated, isolated molecules, atoms numbered as in the SMILES, hydrogens last, ±0.1 kcal/mol)

C=CCN(C(=O)O)S(C)(=O)=O

| conformer | shape | energy above the lowest (kcal/mol) |
| --- | --- | --- |
| 1 | C1-C2-C3-N4 -118°; C2-C3-N4-C5 -80°; C3-N4-C5-O6 2°; N4-C5-O7-H17 8°; C3-N4-S8-C9 -88°; hydrogen bond O7-H···O10 1.74 Å | 0.00 |
| 2 | C1-C2-C3-N4 -112°; C2-C3-N4-C5 87°; C3-N4-C5-O6 4°; N4-C5-O7-H17 6°; C3-N4-S8-C9 -84°; hydrogen bond O7-H···O11 1.72 Å | 1.53 |
| 3 | C1-C2-C3-N4 -116°; C2-C3-N4-C5 -79°; C3-N4-C5-O6 -2°; N4-C5-O7-H17 -7°; C3-N4-S8-C9 84°; hydrogen bond O7-H···O10 1.72 Å | 1.80 |
| 4 | C1-C2-C3-N4 -113°; C2-C3-N4-C5 -82°; C3-N4-C5-O6 -8°; N4-C5-O7-H17 178°; C3-N4-S8-C9 -103° | 1.81 |
| 5 | C1-C2-C3-N4 -112°; C2-C3-N4-C5 -79°; C3-N4-C5-O6 166°; N4-C5-O7-H17 -180°; C3-N4-S8-C9 -107° | 1.91 |

CC(=O)Nc1ncn(C(=O)[C@H]2CCOC2)n1

| conformer | shape | energy above the lowest (kcal/mol) |
| --- | --- | --- |
| 1 | C1-C2-N4-C5 0°; C2-N4-C5-N6 179°; C7-N8-C9-O10 -1°; N8-C9-C11-C12 173° | 0.00 |
| 2 | C1-C2-N4-C5 -1°; C2-N4-C5-N6 178°; C7-N8-C9-O10 0°; N8-C9-C11-C12 76° | 0.63 |
| 3 | C1-C2-N4-C5 0°; C2-N4-C5-N6 -8°; C7-N8-C9-O10 -2°; N8-C9-C11-C12 173° | 0.79 |
| 4 | C1-C2-N4-C5 176°; C2-N4-C5-N6 -177°; C7-N8-C9-O10 -1°; N8-C9-C11-C12 174° | 1.49 |
| 5 | C1-C2-N4-C5 2°; C2-N4-C5-N6 -178°; C7-N8-C9-O10 2°; N8-C9-C11-C12 -64° | 1.78 |